## Bond strengths, calculated (isolated molecules, 298.15 K, from a machine-learned potential, ±0.02 eV)

### COC(=N)CCN

bond	radicals formed	bond dissociation enthalpy (eV)
C-C	[CH2]C(=N)OC + [CH2]N	3.334
C-O	[CH3] + N=C([O])CCN	3.408
C-N	[CH2]CC(=N)OC + [NH2]	3.732
C-H	COC(=N)C[CH]N + [H]	3.972
C-H	COC(=N)[CH]CN + [H]	4.085
C-C	CO[C]=N + [CH2]CN	4.129
C-O	C[O] + N=[C]CCN	4.226
N-H	COC(=[N])CCN + [H]	4.260
C-H	[CH2]OC(=N)CCN + [H]	4.295
N-H	COC(=N)CC[NH] + [H]	4.346

### C=C(COC=CB(O)O)C(=O)O

bond	radicals formed	bond dissociation enthalpy (eV)
C-O	[CH2]C(=C)C(=O)O + [O]C=CB(O)O	2.134
C-H	C=C([CH]OC=CB(O)O)C(=O)O + [H]	3.629
C-C	C=[C]C(=O)O + [CH2]OC=CB(O)O	4.344
C-O	C=C(C[O])C(=O)O + [CH]=CB(O)O	4.381
C-C	C=[C]COC=CB(O)O + O=[C]O	4.483
C-H	C=C(CO[C]=CB(O)O)C(=O)O + [H]	4.621
C-O	C=C([C]=O)COC=CB(O)O + [OH]	4.721
C-H	C=C(COC=[C]B(O)O)C(=O)O + [H]	4.729
O-H	C=C(COC=CB(O)O)C([O])=O + [H]	4.793
C-H	[CH]=C(COC=CB(O)O)C(=O)O + [H]	4.861
O-H	C=C(COC=CB([O])O)C(=O)O + [H]	5.043
C-B	[CH]=COCC(=C)C(=O)O + O[B]O	5.206
B-O	C=C(COC=C[B]O)C(=O)O + [OH]	6.486

### O=C(NCCl)NCCO

bond	radicals formed	bond dissociation enthalpy (eV)
C-Cl	[CH2]NC(=O)NCCO + [Cl]	3.430
C-C	[CH2]NC(=O)NCCl + [CH2]O	3.597
C-N	[NH]C(=O)NCCO + [CH2]Cl	3.946
C-H	O=C(NCCl)NC[CH]O + [H]	4.005
C-N	[NH]C(=O)NCCl + [CH2]CO	4.093
C-H	O=C(N[CH]CO)NCCl + [H]	4.100
C-N	O=[C]NCCO + [NH]CCl	4.122
C-H	O=C(N[CH]Cl)NCCO + [H]	4.175
C-N	O=[C]NCCl + [NH]CCO	4.177
C-O	[CH2]CNC(=O)NCCl + [OH]	4.187
N-H	O=C([N]CCO)NCCl + [H]	4.503
N-H	O=C([N]CCl)NCCO + [H]	4.561
O-H	[O]CCNC(=O)NCCl + [H]	4.639